Bond dissociation enthalpies, calculated (isolated molecules, 298.15 K, ±2 kJ/mol):

C=C(C)C1CCC=C1c1ccc(N)cc1:

| bond | radicals formed | bond dissociation enthalpy (kJ/mol) |
| --- | --- | --- |
| C-H | C=C(C)[C]1CCC=C1c1ccc(N)cc1 + [H] | 331 |
| C-H | C=C(C)C1C[CH]C=C1c1ccc(N)cc1 + [H] | 332 |
| C-C | C=[C]C + Nc1ccc(C2=CCC[CH]2)cc1 | 353 |
| N-H | C=C(C)C1CCC=C1c1ccc([NH])cc1 + [H] | 370 |
| C-H | [CH2]C(=C)C1CCC=C1c1ccc(N)cc1 + [H] | 371 |
| C-H | C=C(C)C1[CH]CC=C1c1ccc(N)cc1 + [H] | 404 |
| C-C | C=[C]C1CCC=C1c1ccc(N)cc1 + [CH3] | 414 |
| C-N | C=C(C)C1CCC=C1c1cc[c]cc1 + [NH2] | 436 |
| C-H | C=C(C)C1CCC=C1c1[c]cc(N)cc1 + [H] | 468 |
| C-H | [CH]=C(C)C1CCC=C1c1ccc(N)cc1 + [H] | 469 |
| C-H | C=C(C)C1CCC=C1c1c[c]c(N)cc1 + [H] | 473 |
| C-H | C=C(C)C1CC[C]=C1c1ccc(N)cc1 + [H] | 474 |
| C-C | C=C(C)C1[C]=CCC1 + Nc1cc[c]cc1 | 512 |

C=CC1CCC=C1OC(C)=O:

| bond | radicals formed | bond dissociation enthalpy (kJ/mol) |
| --- | --- | --- |
| C-O | C=CC1CCC=C1[O] + C[C]=O | 293 |
| C-H | C=C[C]1CCC=C1OC(C)=O + [H] | 314 |
| C-H | C=CC1C[CH]C=C1OC(C)=O + [H] | 357 |
| C-C | [CH]=C + CC(=O)OC1=CCC[CH]1 | 365 |
| C-C | C=CC1CCC=C1O[C]=O + [CH3] | 394 |
| C-H | C=CC1[CH]CC=C1OC(C)=O + [H] | 409 |
| C-H | [CH2]C(=O)OC1=CCCC1C=C + [H] | 412 |
| C-O | C=CC1[C]=CCC1 + CC([O])=O | 434 |
| C-H | C=[C]C1CCC=C1OC(C)=O + [H] | 455 |
| C-H | [CH]=CC1CCC=C1OC(C)=O + [H] | 468 |
| C-H | C=CC1CC[C]=C1OC(C)=O + [H] | 484 |